**Calculated electron affinities of radicals (isolated molecules, 298.15 K, ±2 kJ/mol)**

| radical | anion | electron affinity (kJ/mol) |
| --- | --- | --- |
| O=Cc1cccc([N]CO)c1 | O=Cc1cccc([N-]CO)c1 | 224 |
| [O]CNc1cccc(C=O)c1 | O=Cc1cccc(NC[O-])c1 | 261 |
| N#C[CH]C(N)CCN | N#C[CH-]C(N)CCN | 154 |
| N#CCC([NH])CCN | N#CCC([NH-])CCN | 158 |
| N#CCC(N)CC[NH] | N#CCC(N)CC[NH-] | 141 |
| CC(C)C1=C[N]c2cc(C(C)C)ccc21 | CC(C)c1ccc2c(C(C)C)c[n-]c2c1 | 223 |
| [C]#Cc1cccc(C=CCSC)c1 | [C-]#Cc1cccc(C=CCSC)c1 | 319 |
| [O]CCc1ccc(-c2cccs2)o1 | [O-]CCc1ccc(-c2cccs2)o1 | 214 |
| CSC1=Cc2cccc(C#N)c2[N]1 | CSc1cc2cccc(C#N)c2[n-]1 | 302 |
| COP(=O)(CC([O])CBr)OC | COP(=O)(CC([O-])CBr)OC | 264 |
| CN(C)C[C](C#N)CCO | CN(C)C[C-](C#N)CCO | 172 |
| CN(C)CC(C#N)CC[O] | CN(C)CC(C#N)CC[O-] | 238 |
| CC[N]CC | CC[N-]CC | 73 |